**Electron affinities of radicals, calculated (gas phase, 298.15 K, from a machine-learned potential, ±2 kJ/mol)**

radical,anion,electron affinity (kJ/mol)
C=CC[C](C#N)CCC,C=CC[C-](C#N)CCC,135
[NH]CCc1ccc([N+](=O)[O-])cc1,[NH-]CCc1ccc([N+](=O)[O-])cc1,138
O=C[CH]NC(=O)NCBr,O=C[CH-]NC(=O)NCBr,232
O=CC[N]C(=O)NCBr,O=CC[N-]C(=O)NCBr,328